## Reaction thermochemistry, calculated (isolated molecules, 298.15 K, from a machine-learned potential, ±4 kJ/mol)

{"reaction": "C=CC1(C(=O)CS)CCC(Cl)CC(N(C)C)C1 + Cl -> C=CC1(C(=O)CS)CCCCC(N(C)C)C1 + ClCl", "type": "reverse of the chlorination of a saturated carbon", "reaction_enthalpy_kj_per_mol": 132.9, "delta_g_kj_per_mol": 131.0}
{"reaction": "C=CC1(C(C)(C)C)CCCCC1C(=O)O + CO -> C=CC1(C(C)(C)C)CCCCC1C(=O)OC + O", "type": "reverse of the hydrolysis of the C(=O)-O bond", "reaction_enthalpy_kj_per_mol": -25.9, "delta_g_kj_per_mol": -21.1}
{"reaction": "CC(CS(=O)(=O)Nc1ncon1)C1(CCCl)CCNC1 -> C=CC1(C(C)CS(=O)(=O)Nc2ncon2)CCNC1 + Cl", "type": "reverse of the addition of hydrogen chloride to the C=C bond", "reaction_enthalpy_kj_per_mol": 55.4, "delta_g_kj_per_mol": 7.9}